## Proton affinities of CC(=O)NC1(Cl)NCCC(C)C1[N+](=O)[O-], calculated (gas phase, 298.15 K, ±3 kJ/mol)

ion formed: atom | proton affinity (kJ/mol)
- CC(=[OH+])NC1(Cl)NCCC(C)C1[N+](=O)[O-]: O | 886.6